Reaction thermochemistry (calculated, isolated molecules, 298.15 K, ±0.4 to 1 kcal/mol):

reaction: type, reaction enthalpy (kcal/mol)
CC1CC1 + CNS(=O)(=O)c1cccc(C(C)=O)c1 -> CC(=O)c1cccc(S(=O)(=O)NCC2CC2)c1 + C: reverse of the exchange of groups with methane, -5.5
CC(=O)c1cccc(S(=O)(=O)NCC(C)C)c1 -> CC(=O)c1cccc(S(=O)(=O)NCC2CC2)c1 + [H][H]: reverse of the opening of the three-membered ring with hydrogen, 37.5
CCCCNS(=O)(=O)c1cccc(C(C)=O)c1 -> CC(=O)c1cccc(S(=O)(=O)NCC2CC2)c1 + [H][H]: reverse of the opening of the three-membered ring with hydrogen, 35.6
CC(=NO)c1cccc(S(=O)(=O)NCC2CC2)c1 + O -> CC(=O)c1cccc(S(=O)(=O)NCC2CC2)c1 + NO: reverse of the oxime formation, 10.0
CC(=O)c1cccc(S(=O)(=O)NCC2CC2Cl)c1 + Cl -> CC(=O)c1cccc(S(=O)(=O)NCC2CC2)c1 + ClCl: reverse of the chlorination of a saturated carbon, 27.9
CC(=O)c1cc(S(=O)(=O)NCC2CC2)ccc1Cl + Cl -> CC(=O)c1cccc(S(=O)(=O)NCC2CC2)c1 + ClCl: reverse of the chlorination of the aromatic ring, 24.6
O=C(CCl)c1cccc(S(=O)(=O)NCC2CC2)c1 + Cl -> CC(=O)c1cccc(S(=O)(=O)NCC2CC2)c1 + ClCl: reverse of the chlorination of a saturated carbon, 23.4
COC(C)(O)c1cccc(S(=O)(=O)NCC2CC2)c1 -> CC(=O)c1cccc(S(=O)(=O)NCC2CC2)c1 + CO: reverse of the addition of methanol to the carbonyl group, 6.8
CN(C)NC(=O)O + NOC(F)(F)F -> CN(C)NC(=O)NOC(F)(F)F + O: reverse of the hydrolysis of the C(=O)-N bond, 1.0
CN(C)N + O=C(O)NOC(F)(F)F -> CN(C)NC(=O)NOC(F)(F)F + O: reverse of the hydrolysis of the C(=O)-N bond, -7.1
CN(CCl)NC(=O)NOC(F)(F)F + Cl -> CN(C)NC(=O)NOC(F)(F)F + ClCl: reverse of the chlorination of a saturated carbon, 31.6
CC(O)C(=O)CCO -> C=CC(=O)CCO + O: reverse of the addition of water to the C=C bond, 12.4
C=CC(O)(C#N)CCO -> C=CC(=O)CCO + C#N: reverse of the addition of hydrogen cyanide to the carbonyl group, 9.0
O=C(CCO)CCCl -> C=CC(=O)CCO + Cl: reverse of the addition of hydrogen chloride to the C=C bond, 13.8
C=CC(=O)CC + CO -> C=CC(=O)CCO + C: reverse of the exchange of groups with methane, -7.6
O=C(CCO)CCBr -> C=CC(=O)CCO + Br: reverse of the addition of hydrogen bromide to the C=C bond, 16.0
C=CC(O)(O)CCO -> C=CC(=O)CCO + O: reverse of the hydration of the carbonyl group, 3.8
C=CC=O + CCCO -> C=CC(=O)CCO + C: reverse of the exchange of groups with methane, -10.6
C=CC(=O)C=C + O -> C=CC(=O)CCO: reverse of the loss of water, -11.1
FC1c2nc[nH]c2C1Cl + Cl -> FC1Cc2[nH]cnc21 + ClCl: reverse of the chlorination of a saturated carbon, 29.0
FC1(Cl)Cc2[nH]cnc21 + Cl -> FC1Cc2[nH]cnc21 + ClCl: reverse of the chlorination of a saturated carbon, 30.4
FC1Cc2[nH]c(Cl)nc21 + Cl -> FC1Cc2[nH]cnc21 + ClCl: reverse of the chlorination of the aromatic ring, 27.3
O=[N+]([O-])c1nc2c([nH]1)CC2F + O -> FC1Cc2[nH]cnc21 + O[N+](=O)[O-]: reverse of the nitration of the aromatic ring with nitric acid, 25.8
CC(=O)Nc1cncc(CCO)c1 -> C=Cc1cncc(NC(C)=O)c1 + O: reverse of the addition of water to the C=C bond, 7.3
CC(=O)Nc1cncc(CCBr)c1 -> C=Cc1cncc(NC(C)=O)c1 + Br: reverse of the addition of hydrogen bromide to the C=C bond, 14.8
CCc1cncc(NC(C)=O)c1 -> C=Cc1cncc(NC(C)=O)c1 + [H][H]: reverse of the hydrogenation of the C=C bond, 28.3
CC(=O)Nc1cncc(C(C)Cl)c1 -> C=Cc1cncc(NC(C)=O)c1 + Cl: reverse of the addition of hydrogen chloride to the C=C bond, 13.8
CC(=O)Nc1cncc(C(C)Br)c1 -> C=Cc1cncc(NC(C)=O)c1 + Br: reverse of the addition of hydrogen bromide to the C=C bond, 16.0
CC(=O)Nc1cncc(C(Br)CBr)c1 -> C=Cc1cncc(NC(C)=O)c1 + BrBr: reverse of the addition of bromine to the C=C bond, 26.2
C=Cc1cncc(NC=O)c1 + CC -> C=Cc1cncc(NC(C)=O)c1 + C: reverse of the exchange of groups with methane, -8.8
C=Cc1cncc(NC(=O)CCl)c1 + Cl -> C=Cc1cncc(NC(C)=O)c1 + ClCl: reverse of the chlorination of a saturated carbon, 26.7
C=Cc1occc1CC(OCO)C(F)(F)F -> C#Cc1occc1CC(OCO)C(F)(F)F + [H][H]: reverse of the hydrogenation of the C#C bond to C=C, 44.9
C#Cc1occc1CC(OC=O)C(F)(F)F + [H][H] -> C#Cc1occc1CC(OCO)C(F)(F)F: reverse of the loss of hydrogen from the alcohol, -5.5
C#C + Cc1occc1CC(OCO)C(F)(F)F -> C#Cc1occc1CC(OCO)C(F)(F)F + C: reverse of the exchange of groups with methane, -4.9
C#Cc1occc1C(Cl)C(OCO)C(F)(F)F + Cl -> C#Cc1occc1CC(OCO)C(F)(F)F + ClCl: reverse of the chlorination of a saturated carbon, 25.0
C#Cc1occ(Cl)c1CC(OCO)C(F)(F)F + Cl -> C#Cc1occc1CC(OCO)C(F)(F)F + ClCl: reverse of the chlorination of the aromatic ring, 27.1
C#Cc1oc([N+](=O)[O-])cc1CC(OCO)C(F)(F)F + O -> C#Cc1occc1CC(OCO)C(F)(F)F + O[N+](=O)[O-]: reverse of the nitration of the aromatic ring with nitric acid, 22.6
C#Cc1oc(Cl)cc1CC(OCO)C(F)(F)F + Cl -> C#Cc1occc1CC(OCO)C(F)(F)F + ClCl: reverse of the chlorination of the aromatic ring, 26.3
C#Cc1occ([N+](=O)[O-])c1CC(OCO)C(F)(F)F + O -> C#Cc1occc1CC(OCO)C(F)(F)F + O[N+](=O)[O-]: reverse of the nitration of the aromatic ring with nitric acid, 27.2
CC(=O)NCC(=O)CCCC(C)(C)C -> CC(=O)NCC(=O)C=CCC(C)(C)C + [H][H]: reverse of the hydrogenation of the C=C bond, 25.9
CC(=O)NCC(=O)CC(Cl)CC(C)(C)C -> CC(=O)NCC(=O)C=CCC(C)(C)C + Cl: reverse of the addition of hydrogen chloride to the C=C bond, 11.0
CC(=O)NCC(=O)CC(Br)CC(C)(C)C -> CC(=O)NCC(=O)C=CCC(C)(C)C + Br: reverse of the addition of hydrogen bromide to the C=C bond, 10.9
CC(=O)NCC(O)(O)C=CCC(C)(C)C -> CC(=O)NCC(=O)C=CCC(C)(C)C + O: reverse of the hydration of the carbonyl group, 4.6
CC(C)C + CCC=CC(=O)CNC(C)=O -> CC(=O)NCC(=O)C=CCC(C)(C)C + C: reverse of the exchange of groups with methane, -5.2
COC(O)(C=CCC(C)(C)C)CNC(C)=O -> CC(=O)NCC(=O)C=CCC(C)(C)C + CO: reverse of the addition of methanol to the carbonyl group, 8.7
CC(=O)NCC(O)(C#N)C=CCC(C)(C)C -> CC(=O)NCC(=O)C=CCC(C)(C)C + C#N: reverse of the addition of hydrogen cyanide to the carbonyl group, 9.8
CC(C)(C)CC=CC(=O)CNC(=O)CCl + Cl -> CC(=O)NCC(=O)C=CCC(C)(C)C + ClCl: reverse of the chlorination of a saturated carbon, 26.4
ClCc1coc(Cl)c1Cl + Cl -> Cc1coc(Cl)c1Cl + ClCl: reverse of the chlorination of a saturated carbon, 25.5
Cc1c(Cl)oc(Cl)c1Cl + Cl -> Cc1coc(Cl)c1Cl + ClCl: reverse of the chlorination of the aromatic ring, 26.3
Cc1c([N+](=O)[O-])oc(Cl)c1Cl + O -> Cc1coc(Cl)c1Cl + O[N+](=O)[O-]: reverse of the nitration of the aromatic ring with nitric acid, 24.3
C=NCC(C)O -> C=CCN=C + O: reverse of the addition of water to the C=C bond, 15.3
C=CC(Cl)N=C + Cl -> C=CCN=C + ClCl: reverse of the chlorination of a saturated carbon, 29.7
C=NCCCCl -> C=CCN=C + Cl: reverse of the addition of hydrogen chloride to the C=C bond, 16.8
C=NCCCO -> C=CCN=C + O: reverse of the addition of water to the C=C bond, 11.7
C=NCC(Br)CBr -> C=CCN=C + BrBr: reverse of the addition of bromine to the C=C bond, 30.7
C=C + C=NCC -> C=CCN=C + C: reverse of the exchange of groups with methane, -4.0
C=NCC(C)Cl -> C=CCN=C + Cl: reverse of the addition of hydrogen chloride to the C=C bond, 18.6
C=NCC(C)Br -> C=CCN=C + Br: reverse of the addition of hydrogen bromide to the C=C bond, 20.5
CCCCOP(C)(=O)OC -> COP(C)(=O)OCC1CC1 + [H][H]: reverse of the opening of the three-membered ring with hydrogen, 34.7
COP(C)(=O)OCC(C)C -> COP(C)(=O)OCC1CC1 + [H][H]: reverse of the opening of the three-membered ring with hydrogen, 37.0
COP(C)(=O)OCC1CC1Cl + Cl -> COP(C)(=O)OCC1CC1 + ClCl: reverse of the chlorination of a saturated carbon, 26.7
CP(=O)(OCCl)OCC1CC1 + Cl -> COP(C)(=O)OCC1CC1 + ClCl: reverse of the chlorination of a saturated carbon, 29.1
CC1CC1 + COP(C)(=O)OC -> COP(C)(=O)OCC1CC1 + C: reverse of the exchange of groups with methane, -7.5
CO + CP(=O)(O)OCC1CC1 -> COP(C)(=O)OCC1CC1 + O: reverse of the hydrolysis of the phosphate, -2.9
COP(C)(=O)O + OCC1CC1 -> COP(C)(=O)OCC1CC1 + O: reverse of the hydrolysis of the phosphate, -3.4
COCC(=C=O)C1CC(Cl)C1 + Cl -> COCC(=C=O)C1CCC1 + ClCl: reverse of the chlorination of a saturated carbon, 31.7
CCCCC(=C=O)COC -> COCC(=C=O)C1CCC1 + [H][H]: reverse of the opening of the four-membered ring with hydrogen, 33.5
CC1CCC1 + COCC=C=O -> COCC(=C=O)C1CCC1 + C: reverse of the exchange of groups with methane, -4.4
CC(=C=O)C1CCC1 + COC -> COCC(=C=O)C1CCC1 + C: reverse of the exchange of groups with methane, -6.5
COCC(=C=O)C1CCC1Cl + Cl -> COCC(=C=O)C1CCC1 + ClCl: reverse of the chlorination of a saturated carbon, 33.3
CCC(C)C(=C=O)COC -> COCC(=C=O)C1CCC1 + [H][H]: reverse of the opening of the four-membered ring with hydrogen, 34.5
O=C(O)C(Cc1cccc([N+](=O)[O-])c1)C(=O)O + O -> O=C(O)C(Cc1ccccc1)C(=O)O + O[N+](=O)[O-]: reverse of the nitration of the aromatic ring with nitric acid, 30.6
O=C(O)C(Cc1ccccc1[N+](=O)[O-])C(=O)O + O -> O=C(O)C(Cc1ccccc1)C(=O)O + O[N+](=O)[O-]: reverse of the nitration of the aromatic ring with nitric acid, 27.5
COC(=O)C(Cc1ccccc1)C(=O)O + O -> O=C(O)C(Cc1ccccc1)C(=O)O + CO: reverse of the esterification with methanol, 5.0
O=C(O)CCc1ccccc1 + O=C=O -> O=C(O)C(Cc1ccccc1)C(=O)O: reverse of the loss of carbon dioxide, 9.0
O=C(O)C(Cl)(Cc1ccccc1)C(=O)O + Cl -> O=C(O)C(Cc1ccccc1)C(=O)O + ClCl: reverse of the chlorination of a saturated carbon, 23.2
O=C(O)C(C(=O)O)C(Cl)c1ccccc1 + Cl -> O=C(O)C(Cc1ccccc1)C(=O)O + ClCl: reverse of the chlorination of a saturated carbon, 26.3
O=C(O)C(Cc1ccc(Cl)cc1)C(=O)O + Cl -> O=C(O)C(Cc1ccccc1)C(=O)O + ClCl: reverse of the chlorination of the aromatic ring, 28.9
CC(=O)O + O=C(O)CCc1ccccc1 -> O=C(O)C(Cc1ccccc1)C(=O)O + C: reverse of the exchange of groups with methane, -0.1